Electron affinities of radicals (calculated, isolated molecules, 298.15 K, ±0.02 eV)

radical	anion	electron affinity (eV)
[CH2]C(=O)CCc1cccc(N(C)C)c1	[CH2-]C(=O)CCc1cccc(N(C)C)c1	2.081
CC(=O)[CH]Cc1cccc(N(C)C)c1	CC(=O)[CH-]Cc1cccc(N(C)C)c1	1.929
[NH]CC1CN(C(=O)O)CCO1	[NH-]CC1CN(C(=O)O)CCO1	1.148
NCC1CN(C([O])=O)CCO1	NCC1CN(C(=O)[O-])CCO1	3.554
[CH2]C(=O)c1cccc(F)c1	[CH2-]C(=O)c1cccc(F)c1	2.238
N#Cc1ccc(C([O])=CC(=O)CC(F)(F)F)cc1	N#Cc1ccc(C([O-])=CC(=O)CC(F)(F)F)cc1	3.776
N#Cc1ccc(C(O)=CC(=O)[CH]C(F)(F)F)cc1	N#Cc1ccc(C(O)=CC(=O)[CH-]C(F)(F)F)cc1	3.500
COC=CC=C[CH]C(=O)O	COC=CC=C[CH-]C(=O)O	1.755
COC=CC=CCC([O])=O	COC=CC=CCC(=O)[O-]	3.508
[C]#CCC(C)=N	[C-]#CCC(C)=N	3.163
[C]#CCOC(=O)CC(C)C	[C-]#CCOC(=O)CC(C)C	3.300
C#CCOC(=O)[CH]C(C)C	C#CCOC(=O)[CH-]C(C)C	1.815
[CH2]C(=O)Oc1cccc(C(=O)O)c1	[CH2-]C(=O)Oc1cccc(C(=O)O)c1	2.393
CC(=O)Oc1cccc(C([O])=O)c1	CC(=O)Oc1cccc(C(=O)[O-])c1	3.782